Computed tautomers (isolated molecules, 298.15 K, ±0.4 kcal/mol)

tautomer A	tautomer B	ΔH (A to B) (kcal/mol)	ΔG (A to B) (kcal/mol)	B at equilibrium (%)
CCCC=NC=C(C)O	CCCC=NCC(C)=O	-1.2	-1.9	96
C=C(O)CN=CCCC	CCCC=NCC(C)=O	-10.0	-10.8	>99